Computed conformers (gas phase, atoms numbered as in the SMILES, hydrogens last, machine-learned potential, ±0.4 kJ/mol)

C[Si](C)(C)c1cc(NC(=O)N[C@@H]2SCCC[C@@H]2NN)cnc1C=O

{"conformer": "1", "shape": "C1-Si2-C5-C6 1°; C6-C7-N8-C9 4°; C7-N8-C9-O10 -4°; N8-C9-N11-C12 -172°; C9-N11-C12-S13 -79°; N11 on C12 axial; N18 on C17 equatorial", "relative_energy_kj_per_mol": 0.0}
{"conformer": "2", "shape": "C1-Si2-C5-C6 1°; C6-C7-N8-C9 168°; C7-N8-C9-O10 -1°; N8-C9-N11-C12 -175°; C9-N11-C12-S13 -119°; N11 on C12 equatorial; N18 on C17 axial", "relative_energy_kj_per_mol": 1.0}
{"conformer": "3", "shape": "C1-Si2-C5-C6 1°; C6-C7-N8-C9 21°; C7-N8-C9-O10 0°; N8-C9-N11-C12 16°; C9-N11-C12-S13 -76°; N11 on C12 axial; N18 on C17 equatorial", "relative_energy_kj_per_mol": 6.8}
{"conformer": "4", "shape": "C1-Si2-C5-C6 0°; C6-C7-N8-C9 169°; C7-N8-C9-O10 -5°; N8-C9-N11-C12 -37°; C9-N11-C12-S13 -138°", "relative_energy_kj_per_mol": 7.7}
{"conformer": "5", "shape": "C1-Si2-C5-C6 2°; C6-C7-N8-C9 21°; C7-N8-C9-O10 -3°; N8-C9-N11-C12 173°; C9-N11-C12-S13 -137°; N11 on C12 axial; N18 on C17 equatorial; hydrogen bond N18-H···O10 2.30 Å", "relative_energy_kj_per_mol": 7.8}

C[Si](C)(C)c1cc(NC(=O)N[C@@H]2SCCC[C@H]2NN)cnc1C=O

{"conformer": "1", "shape": "C1-Si2-C5-C6 116°; C6-C7-N8-C9 -168°; C7-N8-C9-O10 0°; N8-C9-N11-C12 170°; C9-N11-C12-S13 -148°; N11 on C12 axial; N18 on C17 axial", "relative_energy_kj_per_mol": 0.0}
{"conformer": "2", "shape": "C1-Si2-C5-C6 -115°; C6-C7-N8-C9 173°; C7-N8-C9-O10 0°; N8-C9-N11-C12 163°; C9-N11-C12-S13 -95°; N11 on C12 equatorial; N18 on C17 equatorial", "relative_energy_kj_per_mol": 0.4}
{"conformer": "3", "shape": "C1-Si2-C5-C6 118°; C6-C7-N8-C9 16°; C7-N8-C9-O10 5°; N8-C9-N11-C12 54°; C9-N11-C12-S13 70°; N11 on C12 equatorial; N18 on C17 equatorial", "relative_energy_kj_per_mol": 3.1}
{"conformer": "4", "shape": "C1-Si2-C5-C6 1°; C6-C7-N8-C9 172°; C7-N8-C9-O10 3°; N8-C9-N11-C12 -173°; C9-N11-C12-S13 -94°", "relative_energy_kj_per_mol": 14.0}
{"conformer": "5", "shape": "C1-Si2-C5-C6 116°; C6-C7-N8-C9 14°; C7-N8-C9-O10 3°; N8-C9-N11-C12 174°; C9-N11-C12-S13 67°", "relative_energy_kj_per_mol": 16.0}